Relaxed molecules, calculated positions (Å). Atoms in the order of the SMILES, hydrogens last

Nc1cccc(-c2ccc(F)cc2)c1:

Bonds of each atom but hydrogen, with their lengths:
N1: C2 1.397, H15 1.006, H16 1.006
C2: N1 1.397, C3 1.395, C14 1.394
C3: C2 1.395, C4 1.388, H17 1.082
C4: C3 1.388, C5 1.390, H18 1.082
C5: C4 1.390, C6 1.397, H19 1.080
C6: C5 1.397, C7 1.479, C14 1.395
C7: C6 1.479, C8 1.397, C13 1.397
C8: C7 1.397, C9 1.389, H20 1.081
C9: C8 1.389, C10 1.383, H21 1.081
C10: C9 1.383, F11 1.343, C12 1.382
F11: C10 1.343
C12: C10 1.382, C13 1.389, H22 1.080
C13: C7 1.397, C12 1.389, H23 1.081
C14: C2 1.394, C6 1.395, H24 1.084

atom	x (Å)	y (Å)	z (Å)
N1	-1.635	2.905	-2.012
C2	-1.588	1.975	-0.970
C3	-2.647	1.866	-0.069
C4	-2.610	0.903	0.930
C5	-1.529	0.038	1.049
C6	-0.462	0.137	0.152
C7	0.700	-0.772	0.259
C8	1.212	-1.130	1.509
C9	2.306	-1.978	1.622
C10	2.883	-2.470	0.465
F11	3.942	-3.290	0.567
C12	2.407	-2.142	-0.790
C13	1.313	-1.292	-0.884
C14	-0.504	1.106	-0.850
H15	-2.202	3.713	-1.816
H16	-0.732	3.172	-2.367
H17	-3.497	2.530	-0.156
H18	-3.440	0.821	1.619
H19	-1.523	-0.725	1.813
H20	0.764	-0.721	2.404
H21	2.716	-2.250	2.584
H22	2.880	-2.555	-1.669
H23	0.916	-1.047	-1.859
H24	0.331	1.203	-1.534

CC#C/C=C/[C@@H](O)S:

Bonds of each atom but hydrogen, with their lengths:
C1: C2 1.459, H9 1.088, H10 1.089, H11 1.088
C2: C1 1.459, C3 1.208
C3: C2 1.208, C4 1.424
C4: C3 1.424, C5 1.338, H12 1.083
C5: C4 1.338, C6 1.490, H13 1.081
C6: C5 1.490, O7 1.403, S8 1.828, H14 1.095
O7: C6 1.403, H15 0.960
S8: C6 1.828, H16 1.339

C6 [C@@H]: H14, O7, S8 clockwise seen from C5
C4=C5 E: C3 and C6 on opposite sides

atom	x (Å)	y (Å)	z (Å)
C1	-0.304	1.970	-3.335
C2	-0.004	1.294	-2.077
C3	0.234	0.731	-1.035
C4	0.541	0.088	0.198
C5	-0.133	-0.975	0.652
C6	0.163	-1.645	1.950
O7	1.316	-1.086	2.521
S8	-1.283	-1.567	3.066
H9	-0.775	1.285	-4.037
H10	0.605	2.358	-3.792
H11	-0.982	2.805	-3.169
H12	1.360	0.485	0.785
H13	-0.954	-1.392	0.085
H14	0.285	-2.721	1.789
H15	1.368	-1.391	3.430
H16	-1.437	-0.240	2.973